Conformers of C[C@@H]1[C@H](CO)C[C@@H](O)[C@H]1NC(=O)COC(=O)c1ccnnc1, calculated (isolated molecules, atoms numbered as in the SMILES, hydrogens last, from a machine-learned potential, ±0.1 kcal/mol):

| conformer | shape | ΔE (kcal/mol) |
| --- | --- | --- |
| 1 | C2-C3-C4-O5 -58°; C3-C4-O5-H30 -76°; C6-C7-O8-H34 -170°; C7-C9-N10-C11 -71°; C9-N10-C11-O12 -13°; hydrogen bond O8-H···O16 2.12 Å | 0.00 |
| 2 | C2-C3-C4-O5 -178°; C3-C4-O5-H30 -179°; C6-C7-O8-H34 -62°; C7-C9-N10-C11 -140°; C9-N10-C11-O12 -3° | 0.52 |
| 3 | C2-C3-C4-O5 -177°; C3-C4-O5-H30 -179°; C6-C7-O8-H34 -62°; C7-C9-N10-C11 -145°; C9-N10-C11-O12 3° | 1.32 |
| 4 | C2-C3-C4-O5 75°; C3-C4-O5-H30 -178°; C6-C7-O8-H34 35°; C7-C9-N10-C11 -139°; C9-N10-C11-O12 1° | 2.64 |
| 5 | C2-C3-C4-O5 178°; C3-C4-O5-H30 65°; C6-C7-O8-H34 -70°; C7-C9-N10-C11 -132°; C9-N10-C11-O12 -4° | 2.76 |